**Geometry and vibrations (calculated, isolated molecules, Å, at the energy minimum)**

CO[C@](C)(CCl)N1C[C@@H](C(C)=O)[C@@H]1[C@H](N)C=O, C11H19ClN2O3:

36
CO[C@](C)(CCl)N1C[C@@H](C(C)=O)[C@@H]1[C@H](N)C=O C11H19ClN2O3
H -0.74 -1.62 1.64
H 1.43 1.96 -1.01
C 0.19 -1.18 1.27
O -0.50 0.61 3.47
C 0.48 -1.58 -0.19
H 1.91 1.48 -2.64
C -1.18 1.08 1.20
H 1.57 -1.59 -0.36
C -1.97 0.84 -2.55
H -1.25 2.35 -0.39
N -0.18 -0.34 -0.63
O -0.69 1.33 -2.18
Cl 0.66 -0.07 -4.53
C -1.20 1.23 2.70
C 0.27 0.35 -1.83
H -0.53 -1.33 -2.95
H -2.33 0.10 -1.84
C 1.34 -1.37 2.24
H -2.63 1.70 -2.56
H 2.01 -2.30 4.04
H -2.10 0.55 0.94
H 0.04 -2.50 -0.56
N -1.27 2.42 0.63
H 2.34 0.46 -1.25
H -1.95 0.42 -3.56
O 2.42 -0.88 1.98
H 1.22 -1.39 -2.68
H -0.45 2.96 0.88
C -0.01 0.24 0.72
H 0.93 0.80 0.83
H 0.72 -3.18 3.17
H 0.32 -1.71 4.06
C 0.38 -0.74 -2.91
H -1.92 1.99 3.07
C 1.57 1.11 -1.67
C 1.09 -2.19 3.46

Frequencies (harmonic, cm-1): 39, 44, 63, 74, 96, 109, 122, 127, 148, 154, 178, 187, 196, 223, 240, 248, 276, 288, 311, 338, 344, 356, 365, 426, 443, 496, 502, 574, 606, 614, 643, 670, 751, 806, 834, 862, 892, 913, 936, 959, 969, 973, 981, 1012, 1063, 1076, 1090, 1099, 1109, 1130, 1144, 1168, 1183, 1185, 1194, 1205, 1207, 1219, 1248, 1263, 1274, 1299, 1305, 1321, 1329, 1372, 1380, 1402, 1414, 1417, 1427, 1463, 1473, 1479, 1486, 1493, 1507, 1509, 1518, 1528, 1685, 1767, 1773, 2959, 3002, 3012, 3028, 3035, 3041, 3052, 3090, 3096, 3100, 3106, 3117, 3134, 3140, 3150, 3159, 3164, 3475, 3554
Zero-point energy: 790 kJ/mol
Entropy at 298.15 K (vibrations below 60 cm^-1 counted as 60): 588.6 J/(mol K)
Rotational constants (GHz): 0.714, 0.268, 0.219

c1ccc2cc(CNc3nc[nH]c3NC3CCCCC3)ccc2c1, C20H24N4:

48
c1ccc2cc(CNc3nc[nH]c3NC3CCCCC3)ccc2c1 C20H24N4
C 1.78 0.16 -2.37
H -3.30 2.33 1.40
H -0.18 -2.47 -0.22
C 0.05 -3.51 2.69
C -1.32 -3.61 2.36
H -1.42 -0.61 -1.35
H 1.73 -2.22 2.97
H -3.09 -2.54 1.82
H -1.80 -4.57 2.34
N -2.03 2.63 -0.21
H -2.34 1.83 -0.75
H -1.88 3.33 1.73
H 1.62 0.24 2.70
H -0.11 -0.00 -0.35
C 1.09 4.07 -0.62
C -2.23 2.43 1.23
N 1.16 3.22 -1.66
C -0.04 -1.11 2.42
C -2.12 -0.02 1.76
C -0.02 2.47 -1.66
H 2.05 -1.42 -0.12
H 2.07 0.75 -1.49
N -0.36 1.48 -2.59
H 2.10 -1.82 -3.14
C 0.24 -1.99 -1.11
C -1.42 -1.20 2.09
C 1.76 -1.95 -1.02
H -0.06 -2.59 -1.97
C 0.57 0.17 2.43
H -0.04 -0.40 -3.36
H 1.89 4.76 -0.39
H 0.61 -4.41 2.91
C 2.35 -1.25 -2.24
H -0.33 1.81 -3.54
C -0.14 1.29 2.10
H 1.92 3.11 -2.31
C -2.04 -2.47 2.07
N -0.03 3.95 0.05
C -1.51 1.21 1.74
H 2.19 0.66 -3.25
C 0.25 0.15 -2.45
H -3.17 -0.10 1.49
C -0.34 -0.58 -1.25
C 0.68 -2.29 2.72
H 3.43 -1.21 -2.17
C -0.74 2.97 -0.60
H 0.34 2.26 2.09
H 2.16 -2.97 -0.94

Frequencies (harmonic, cm-1): 32, 40, 45, 63, 82, 90, 99, 133, 158, 184, 197, 215, 239, 258, 295, 322, 335, 357, 393, 404, 415, 425, 449, 463, 471, 483, 490, 521, 523, 569, 586, 615, 626, 652, 674, 681, 718, 745, 761, 763, 780, 784, 803, 807, 812, 829, 842, 863, 873, 895, 909, 911, 916, 941, 945, 969, 971, 990, 995, 1000, 1016, 1037, 1050, 1057, 1070, 1087, 1094, 1122, 1128, 1145, 1149, 1159, 1175, 1185, 1192, 1209, 1221, 1236, 1267, 1278, 1282, 1289, 1291, 1296, 1321, 1332, 1344, 1363, 1369, 1380, 1384, 1387, 1392, 1396, 1400, 1404, 1418, 1467, 1473, 1478, 1487, 1489, 1492, 1494, 1498, 1505, 1511, 1514, 1528, 1548, 1619, 1644, 1675, 1679, 3006, 3009, 3015, 3018, 3020, 3034, 3058, 3068, 3072, 3076, 3081, 3088, 3127, 3150, 3168, 3171, 3174, 3190, 3192, 3204, 3256, 3540, 3548, 3675
Zero-point energy: 1085 kJ/mol
Entropy at 298.15 K (vibrations below 60 cm^-1 counted as 60): 602.6 J/(mol K)
Rotational constants (GHz): 0.360, 0.216, 0.164

C=CCO[C@H](C)C=C, C7H12O:

20
C=CCO[C@H](C)C=C C7H12O
C 0.03 0.16 -1.80
C -1.00 0.10 -2.64
H -1.12 0.81 -3.45
C 0.39 1.31 2.92
C -0.76 1.14 2.27
H 0.42 1.87 3.84
C 0.26 -0.80 -0.68
H -1.76 -0.66 -2.54
C 1.57 -1.55 -0.83
H -1.68 1.55 2.67
H 1.57 -2.11 -1.77
H 0.78 0.94 -1.91
H 1.31 0.91 2.53
H -1.33 1.06 0.22
H 2.39 -0.84 -0.85
H -1.63 -0.42 1.12
C -0.91 0.40 0.99
H -0.58 -1.52 -0.65
O 0.33 -0.12 0.57
H 1.71 -2.23 -0.00

Frequencies (harmonic, cm-1): 35, 79, 115, 153, 191, 229, 270, 318, 344, 424, 502, 567, 608, 708, 853, 927, 943, 947, 948, 990, 1014, 1022, 1043, 1049, 1118, 1163, 1189, 1210, 1272, 1310, 1320, 1345, 1354, 1409, 1430, 1454, 1463, 1493, 1505, 1513, 1693, 1700, 2968, 2986, 3008, 3046, 3128, 3136, 3139, 3151, 3154, 3167, 3234, 3256
Zero-point energy: 458 kJ/mol
Entropy at 298.15 K (vibrations below 60 cm^-1 counted as 60): 399.9 J/(mol K)
Rotational constants (GHz): 3.468, 1.159, 0.944

O=CCC=C=CC(F)F, C6H6F2O:

15
O=CCC=C=CC(F)F C6H6F2O
H 0.17 2.73 0.51
F 0.17 -3.76 0.68
C 0.84 0.72 0.18
F -1.82 -2.88 0.61
O 0.90 1.89 -2.35
H -0.10 -1.66 2.31
C -0.50 -2.62 0.37
H -0.37 -2.42 -0.69
C 0.12 2.36 -1.56
C 0.41 -0.39 0.73
H 1.90 0.81 -0.06
C -0.05 1.88 -0.14
C -0.04 -1.50 1.24
H -0.53 3.21 -1.85
H -1.10 1.63 0.02

Frequencies (harmonic, cm-1): 26, 44, 86, 144, 163, 201, 254, 405, 439, 500, 540, 603, 687, 716, 785, 886, 900, 1012, 1070, 1086, 1096, 1137, 1160, 1222, 1277, 1328, 1378, 1398, 1416, 1449, 1492, 1785, 2040, 2937, 3023, 3082, 3119, 3170, 3177
Zero-point energy: 283 kJ/mol
Entropy at 298.15 K (vibrations below 60 cm^-1 counted as 60): 407.6 J/(mol K)
Rotational constants (GHz): 3.650, 0.577, 0.572

CC(=O)N/C(O)=C/C(=O)C[SiH3], C6H11NO3Si:

22
CC(=O)N/C(O)=C/C(=O)C[SiH3] C6H11NO3Si
H 0.18 -0.43 3.33
H 0.29 -1.19 -2.74
C -1.55 0.69 0.79
C -0.45 -0.30 -1.10
O 2.39 0.20 -0.84
N 0.58 -0.67 -1.93
C -0.35 0.41 0.06
Si -1.11 0.26 3.52
H -1.08 1.03 4.77
H 0.61 0.74 0.41
O -2.68 0.32 0.40
C -1.43 1.44 2.08
H 2.46 -0.56 -3.85
H -2.19 -0.75 3.59
H 2.67 -2.06 -2.94
C 1.94 -0.41 -1.78
O -1.61 -0.73 -1.57
H 3.81 -0.72 -2.71
C 2.78 -0.97 -2.90
H -2.37 1.96 2.28
H -2.29 -0.42 -0.90
H -0.61 2.15 2.05

Frequencies (harmonic, cm-1): 25, 28, 61, 81, 98, 106, 150, 189, 211, 270, 315, 393, 418, 515, 532, 558, 573, 614, 629, 661, 727, 742, 795, 832, 869, 936, 943, 964, 969, 974, 1002, 1020, 1045, 1062, 1098, 1170, 1205, 1246, 1325, 1351, 1403, 1444, 1468, 1483, 1493, 1558, 1646, 1696, 1795, 2256, 2263, 2272, 2819, 3053, 3061, 3126, 3128, 3180, 3280, 3622
Zero-point energy: 435 kJ/mol
Entropy at 298.15 K (vibrations below 60 cm^-1 counted as 60): 478.1 J/(mol K)
Rotational constants (GHz): 1.669, 0.459, 0.382

N#Cc1nsnc1Cl, C3ClN3S:

8
N#Cc1nsnc1Cl C3ClN3S
S 2.19 0.45 0.44
Cl -1.66 1.62 0.49
C 0.07 -0.42 -0.17
N -1.82 -1.96 -1.03
N 1.35 -0.79 -0.17
N 0.97 1.49 0.73
C -0.13 0.89 0.36
C -0.96 -1.29 -0.65

Frequencies (harmonic, cm-1): 122, 147, 231, 294, 433, 452, 534, 552, 571, 731, 768, 848, 870, 1103, 1317, 1389, 1491, 2295
Zero-point energy: 85 kJ/mol
Entropy at 298.15 K (vibrations below 60 cm^-1 counted as 60): 349.0 J/(mol K)
Rotational constants (GHz): 2.066, 1.433, 0.846